Conformers (calculated, gas phase, atoms numbered as in the SMILES, hydrogens last, machine-learned potential, ±0.1 kcal/mol)

CN[C@@]1(CBr)C[C@H]2CSCC[C@@]2(C(=O)O)CO1:

conformer	shape	energy above the lowest (kcal/mol)
1	C1-N2-C3-C4 47°; N2-C3-C4-Br5 56°; C11-C12-C13-O14 -150°; C12-C13-O15-H33 176°	0.00
2	C1-N2-C3-C4 -60°; N2-C3-C4-Br5 -55°; C11-C12-C13-O14 -118°; C12-C13-O15-H33 -179°	1.81
3	C1-N2-C3-C4 -60°; N2-C3-C4-Br5 -55°; C11-C12-C13-O14 28°; C12-C13-O15-H33 -176°	2.14
4	C1-N2-C3-C4 164°; N2-C3-C4-Br5 63°; C11-C12-C13-O14 26°; C12-C13-O15-H33 -177°	2.55
5	C1-N2-C3-C4 59°; N2-C3-C4-Br5 60°; C11-C12-C13-O14 -114°; C12-C13-O15-H33 180°	2.71

CN[C@@]1(CBr)C[C@H]2CSCC[C@]2(C(=O)O)CO1:

conformer	shape	energy above the lowest (kcal/mol)
1	C1-N2-C3-C4 173°; N2-C3-C4-Br5 -67°; C11-C12-C13-O14 -51°; C12-C13-O15-H33 179°; N2 on C3 equatorial; C4 on C3 axial; C8 on C7 equatorial; C11 on C12 equatorial; C13 on C12 axial; C6 on C7 equatorial; C13 on C12 axial; C16 on C12 equatorial	0.00
2	C1-N2-C3-C4 47°; N2-C3-C4-Br5 57°; C11-C12-C13-O14 114°; C12-C13-O15-H33 -180°; N2 on C3 equatorial; C4 on C3 axial; C8 on C7 equatorial; C11 on C12 equatorial; C13 on C12 axial; C6 on C7 equatorial; C13 on C12 axial; C16 on C12 equatorial	0.79
3	C1-N2-C3-C4 176°; N2-C3-C4-Br5 64°; C11-C12-C13-O14 118°; C12-C13-O15-H33 -179°; N2 on C3 equatorial; C4 on C3 axial; C8 on C7 equatorial; C11 on C12 equatorial; C13 on C12 axial; C6 on C7 equatorial; C13 on C12 axial; C16 on C12 equatorial	1.24
4	C1-N2-C3-C4 43°; N2-C3-C4-Br5 59°; C11-C12-C13-O14 32°; C12-C13-O15-H33 -1°; N2 on C3 equatorial; C4 on C3 axial; C8 on C7 equatorial; C11 on C12 equatorial; C13 on C12 axial; C6 on C7 equatorial; C13 on C12 axial; C16 on C12 equatorial; hydrogen bond O15-H···O17 1.76 Å	1.48
5	C1-N2-C3-C4 -53°; N2-C3-C4-Br5 -52°; C11-C12-C13-O14 17°; C12-C13-O15-H33 5°; hydrogen bond O15-H···N2 1.72 Å	2.45